Conformers of C[C@@H]1CC[C@H](OC(F)(F)F)C1=O, computed (gas phase, atoms numbered as in the SMILES, hydrogens last, from a machine-learned potential, ±0.1 kcal/mol)

conformer	shape	energy above the lowest (kcal/mol)
1	C4-C5-O6-C7 133°; C5-O6-C7-F8 178°	0.00
2	C4-C5-O6-C7 146°; C5-O6-C7-F8 59°	0.46
3	C4-C5-O6-C7 179°; C5-O6-C7-F8 77°	0.71
4	C4-C5-O6-C7 -46°; C5-O6-C7-F8 -163°	1.32
5	C4-C5-O6-C7 168°; C5-O6-C7-F8 -140°	1.88